# Conformers, computed (isolated molecules, atoms numbered as in the SMILES, hydrogens last, from a machine-learned potential, ±0.1 kcal/mol)

## C1C[C@H]2CC[C@H]3CNC[C@@H]3[C@H]2C1

conformer	shape	energy above the lowest (kcal/mol)
1	C2 on C3 axial; C7 on C6 equatorial; C9 on C10 equatorial; C12 on C11 equatorial	0.00
2	C2 on C3 axial; C7 on C6 equatorial; C9 on C10 equatorial; C12 on C11 equatorial	0.07
3	differs in other angles	2.68

## C1C[C@H]2CC[C@H]3CNCO[C@H]3[C@H]2CO1

conformer	shape	energy above the lowest (kcal/mol)
1	C4 on C3 equatorial; C11 on C12 axial; C2 on C3 axial; C7 on C6 equatorial; O10 on C11 axial; C13 on C12 equatorial; C5 on C6 axial; C12 on C11 equatorial	0.00
2	differs in other angles	2.80
3	differs in other angles	5.89

## C1C[C@H]2CC[C@H]3CNCO[C@H]3O[C@H]2CCN1

conformer	shape	energy above the lowest (kcal/mol)
1	C5 on C6 axial; O12 on C11 equatorial	0.00
2	C5 on C6 equatorial; O12 on C11 axial	2.17
3	differs in other angles	2.38
4	C5 on C6 equatorial; O12 on C11 axial	2.51
5	C5 on C6 axial; O12 on C11 equatorial	4.55

## C1C[C@H]2CC[C@@H]3CNCO[C@H]3O[C@H]2CCN1

conformer	shape	energy above the lowest (kcal/mol)
1	differs in other angles	0.00
2	C5 on C6 equatorial; O12 on C11 equatorial	0.75
3	C5 on C6 equatorial; O12 on C11 equatorial	2.37
4	differs in other angles	3.12
5	differs in other angles	3.33

## C1C[C@H]2CC[C@@H]3CNCO[C@H]3O[C@@H]2CCN1

conformer	shape	energy above the lowest (kcal/mol)
1	differs in other angles	0.00
2	C5 on C6 equatorial; O12 on C11 equatorial	0.91
3	differs in other angles	2.74
4	differs in other angles	3.65
5	differs in other angles	6.00

## C1C[C@H]2CC[C@H]3CSCC[C@]23CO1

conformer	shape	energy above the lowest (kcal/mol)
1	C4 on C3 axial; C10 on C11 axial; C6 on C11 equatorial; C5 on C6 equatorial; C12 on C11 axial; C3 on C11 equatorial	0.00
2	differs in other angles	3.73
3	differs in other angles	5.20